**Tautomeric equilibria (computed, isolated molecules, 298.15 K, ±1.4 to 3 kJ/mol)**

tautomer A: tautomer B | ΔH (A to B) (kJ/mol) | ΔG (A to B) (kJ/mol)
CS(=O)(=O)CC(=O)c1cccc(Cl)c1: CS(=O)(=O)C=C(O)c1cccc(Cl)c1 | 15.3 | 16.4
CC(N=O)P(C)C: CC(=NO)P(C)C | -66.0 | -66.3
O=C(O)Cc1ccc(F)cc1: OC(O)=Cc1ccc(F)cc1 | 89.5 | 89.9
O=C(O)NC(F)(F)F: OC(O)=NC(F)(F)F | 55.7 | 58.8
C=CCOC(=O)C(N)CO: C=CCOC(O)C(N)C=O | 65.6 | 68.0
C=CCOC(=O)C(N)CO: C=CCOC(O)C(=N)CO | 84.2 | 84.9
C=CCOC(=O)C(N)CO: C=CCOC(O)C(N)=CO | 91.5 | 90.5
C=CCOC(=O)C(N)CO: C=CCOC(O)=C(N)CO | 101.7 | 100.7
CC(=O)NCOC(=O)C=Cc1ccc(Cl)cc1: CC(O)=NCOC(=O)C=Cc1ccc(Cl)cc1 | 53.9 | 58.9
CC(=O)NCOC(=O)C=Cc1ccc(Cl)cc1: C=C(O)NCOC(=O)C=Cc1ccc(Cl)cc1 | 109.0 | 112.0
CS(=O)(=O)C1NC(=O)C1OC(F)(F)F: CS(=O)(=O)C1N=C(O)C1OC(F)(F)F | 56.7 | 56.6
CS(=O)(=O)C1NC(=O)C1OC(F)(F)F: CS(=O)(=O)C1NC(O)=C1OC(F)(F)F | 124.2 | 124.8
CC(=O)Oc1nccc(-c2ccccc2)n1: C=C(O)Oc1nccc(-c2ccccc2)n1 | 88.0 | 92.5